Computed deprotonation enthalpies (gas phase, 298.15 K, machine-learned potential, ±0.02 eV)

CC(=O)OCCC(F)F:

| ion formed | atom | deprotonation enthalpy (eV) |
| --- | --- | --- |
| [CH2-]C(=O)OCCC(F)F | C | 15.793 |

C#CCC1CCN1:

| ion formed | atom | deprotonation enthalpy (eV) |
| --- | --- | --- |
| [C-]#CCC1CCN1 | C | 16.295 |
| C#CCC1CC[N-]1 | N | 16.821 |

CC(=O)NCC(=O)F:

| ion formed | atom | deprotonation enthalpy (eV) |
| --- | --- | --- |
| CC(=O)N[CH-]C(=O)F | C | 15.059 |
| CC(=O)[N-]CC(=O)F | N | 15.136 |

CP(C)NC(=O)NF:

| ion formed | atom | deprotonation enthalpy (eV) |
| --- | --- | --- |
| CP(C)NC(=O)[N-]F | N | 14.688 |
| CP(C)[N-]C(=O)NF | N | 14.961 |

CCC(=O)C=CCC#N:

| ion formed | atom | deprotonation enthalpy (eV) |
| --- | --- | --- |
| CCC(=O)C=C[CH-]C#N | C | 14.477 |
| C[CH-]C(=O)C=CCC#N | C | 15.432 |

CSc1ccc(S)o1:

| ion formed | atom | deprotonation enthalpy (eV) |
| --- | --- | --- |
| CSc1ccc([S-])o1 | S | 14.385 |

O=C(CC1CC1)OCS:

| ion formed | atom | deprotonation enthalpy (eV) |
| --- | --- | --- |
| O=C(CC1CC1)OC[S-] | S | 15.005 |
| O=C([CH-]C1CC1)OCS | C | 15.713 |